# Bonds broken and formed (computed, isolated molecules, 298.15 K, bond dissociation enthalpies in kJ/mol, from a machine-learned potential, ±1.8 kJ/mol)

C=CC(O)CC + O → CCC(O)C=CO + [H][H]; broken C-H in C=CC(O)CC 465, O-H in O 496; formed C-O in CCC(O)C=CO 465, H-H in [H][H] 435; ΔH 961 - 900 = 61 kJ/mol